# Electron affinities of radicals, calculated (gas phase, 298.15 K, from a machine-learned potential, ±0.5 kcal/mol)

radical,anion,electron affinity (kcal/mol)
N#C[C]1CC(CN)OC1=O,N#C[C-]1CC(CN)OC1=O,65.2
N#CC1CC(C[NH])OC1=O,N#CC1CC(C[NH-])OC1=O,43.9
O=C[CH]OC(=O)C(O)c1ccccc1,O=C[CH-]OC(=O)C(O)c1ccccc1,54.8
O=CCOC(=O)[C](O)c1ccccc1,O=CCOC(=O)[C-](O)c1ccccc1,45.5
[O]C(C(=O)OCC=O)c1ccccc1,O=CCOC(=O)C([O-])c1ccccc1,67.9
[NH]C(CCO)=NO,[NH-]C(CCO)=NO,47.7
NC(CC[O])=NO,NC(CC[O-])=NO,59.7
NC(CCO)=N[O],NC(CCO)=N[O-],43.8